# Enthalpies of homolysis (computed, gas phase, 298.15 K, ±0.02 eV)

## CC(C)(C)CNCC#N

bond: radicals formed, enthalpy of homolysis (eV)
- C-C: [CH2]NCC(C)(C)C + [C]#N, 4.866
- C-H: [CH2]C(C)(C)CNCC#N + [H], 4.408
- N-H: CC(C)(C)C[N]CC#N + [H], 4.163
- C-H: CC(C)(C)[CH]NCC#N + [H], 4.083
- C-C: [CH3] + C[C](C)CNCC#N, 3.773
- C-N: [CH2]C(C)(C)C + N#CC[NH], 3.747
- C-H: CC(C)(C)CN[CH]C#N + [H], 3.591
- C-C: C[C](C)C + [CH2]NCC#N, 3.534
- C-N: CC(C)(C)C[NH] + [CH2]C#N, 3.222

## COCN(CF)C(=O)O

- C-F: [CH2]N(COC)C(=O)O + [F], 4.774
- O-H: COCN(CF)C([O])=O + [H], 4.744
- C-O: COCN([C]=O)CF + [OH], 4.701
- C-H: COCN([CH]F)C(=O)O + [H], 4.366
- C-N: COC[N]CF + O=[C]O, 4.290
- C-N: COC[N]C(=O)O + [CH2]F, 4.273
- C-H: CO[CH]N(CF)C(=O)O + [H], 4.221
- C-H: [CH2]OCN(CF)C(=O)O + [H], 4.214
- C-N: [CH2]OC + O=C(O)[N]CF, 4.121
- C-O: C[O] + [CH2]N(CF)C(=O)O, 3.674
- C-O: [CH3] + [O]CN(CF)C(=O)O, 3.668

## OB(O)c1ccon1

- B-O: [OH] + O[B]c1ccon1, 6.619
- C-B: O[B]O + [c]1ccon1, 5.448
- C-H: OB(O)c1[c]con1 + [H], 5.287
- C-H: OB(O)c1c[c]on1 + [H], 5.160
- O-H: [O]B(O)c1ccon1 + [H], 5.129

## Nc1coc(Cl)n1

- C-H: Nc1[c]oc(Cl)n1 + [H], 5.028
- C-N: [NH2] + Clc1n[c]co1, 4.804
- C-Cl: Nc1co[c]n1 + [Cl], 4.322
- N-H: [NH]c1coc(Cl)n1 + [H], 3.802

## CN(C=CF)CCCl

- C-F: [CH]=CN(C)CCCl + [F], 5.229
- C-H: CN(C=[C]F)CCCl + [H], 4.943
- C-H: CN([C]=CF)CCCl + [H], 4.539
- C-H: CN(C=CF)C[CH]Cl + [H], 4.222
- C-N: C[N]CCCl + [CH]=CF, 4.078
- C-H: [CH2]N(C=CF)CCCl + [H], 3.980
- C-H: CN([CH]CCl)C=CF + [H], 3.761
- C-Cl: [CH2]CN(C)C=CF + [Cl], 3.657
- C-C: [CH2]N(C)C=CF + [CH2]Cl, 3.430
- C-N: C[N]C=CF + [CH2]CCl, 2.823
- C-N: [CH3] + FC=C[N]CCCl, 2.818

## C=C(C)COC(C)=S

- C-H: [CH]=C(C)COC(C)=S + [H], 4.880
- C-C: C=[C]COC(C)=S + [CH3], 4.406
- C-C: C=[C]C + [CH2]OC(C)=S, 4.245
- C-O: C=C(C)C[O] + C[C]=S, 4.138
- C-H: [CH2]C(=S)OCC(=C)C + [H], 3.977
- C-C: C=C(C)CO[C]=S + [CH3], 3.900
- C-H: [CH2]C(=C)COC(C)=S + [H], 3.881
- C-H: C=C(C)[CH]OC(C)=S + [H], 3.719
- C-O: [CH2]C(=C)C + CC([O])=S, 2.210

## CON1CCC(CN)C1

- N-H: CON1CCC(C[NH])C1 + [H], 4.283
- C-H: CON1C[CH]C(CN)C1 + [H], 4.251
- C-H: CON1CC[C](CN)C1 + [H], 4.189
- C-H: [CH2]ON1CCC(CN)C1 + [H], 4.171
- C-H: CON1[CH]CC(CN)C1 + [H], 4.038
- C-H: CON1[CH]C(CN)CC1 + [H], 4.024
- C-H: CON1CCC([CH]N)C1 + [H], 3.940
- C-N: [CH2]C1CCN(OC)C1 + [NH2], 3.729
- C-C: CON1C[CH]CC1 + [CH2]N, 3.467
- N-O: C[O] + NCC1CC[N]C1, 2.244
- C-O: [CH3] + NCC1CCN([O])C1, 2.238

## O=C(C1CC1)C1CC1

- C-H: O=C(C1[CH]C1)C1CC1 + [H], 4.742
- C-H: O=C([C]1CC1)C1CC1 + [H], 4.578
- C-C: O=[C]C1CC1 + [CH]1CC1, 4.168